Reaction thermochemistry, calculated (isolated molecules, 298.15 K, ±3 kJ/mol):

reaction                                                                                                                           type                                             ΔH (kJ/mol)
CC(=O)OCOC(=N)Cc1ccccc1 + nitric acid (O[N+](=O)[O-]) ⇌ CC(=O)OCOC(=N)Cc1ccc([N+](=O)[O-])cc1 + water (O)                          nitration of the aromatic ring with nitric acid  -129
CC(=O)OCOC(=N)Cc1ccccc1 + methane (C) ⇌ CC(=O)OCOC=N + ethylbenzene (CCc1ccccc1)                                                   exchange of groups with methane                  39
CC(=O)OCOC(=N)Cc1ccccc1 + chlorine (ClCl) ⇌ CC(=O)OCOC(=N)Cc1ccccc1Cl + hydrogen chloride (Cl)                                     chlorination of the aromatic ring                -126
CC(=O)OCOC(=N)Cc1ccccc1 + nitric acid (O[N+](=O)[O-]) ⇌ CC(=O)OCOC(=N)Cc1ccccc1[N+](=O)[O-] + water (O)                            nitration of the aromatic ring with nitric acid  -114
CC(C)(C)CC(=N)OCCF + hydrogen ([H][H]) ⇌ CC(C)(C)CC(N)OCCF                                                                         hydrogenation of the C=N bond                    -46
CC(C)(C)CC(=N)OCCF + chlorine (ClCl) ⇌ CC(C)(C)C(Cl)C(=N)OCCF + hydrogen chloride (Cl)                                             chlorination of a saturated carbon               -117
CC(C)(C)CC(=N)OCCF + methane (C) ⇌ CCF + COC(=N)CC(C)(C)C                                                                          exchange of groups with methane                  17
CC(C)(C)CC(=N)OCCF + chlorine (ClCl) ⇌ CC(C)(CCl)CC(=N)OCCF + hydrogen chloride (Cl)                                               chlorination of a saturated carbon               -119
CC(C)(C)CC(=N)OCc1ccncc1 + chlorine (ClCl) ⇌ CC(C)(C)CC(=N)OCc1ccncc1Cl + hydrogen chloride (Cl)                                   chlorination of the aromatic ring                -135
CC(C)(C)CC(=N)OCc1ccncc1 + nitric acid (O[N+](=O)[O-]) ⇌ CC(C)(C)CC(=N)OCc1ccncc1[N+](=O)[O-] + water (O)                          nitration of the aromatic ring with nitric acid  -125
CC(C)(C)CC(=N)OCc1ccncc1 + chlorine (ClCl) ⇌ CC(C)(CCl)CC(=N)OCc1ccncc1 + hydrogen chloride (Cl)                                   chlorination of a saturated carbon               -136
CC(C)(C)CC(=N)OCc1ccncc1 + methane (C) ⇌ ethane (CC) + CC(C)CC(=N)OCc1ccncc1                                                       exchange of groups with methane                  9
CC(C)(C)COC(=N)CN + methane (C) ⇌ neopentane (CC(C)(C)C) + COC(=N)CN                                                               exchange of groups with methane                  22
CC(C)(C)COC(=N)CN + chlorine (ClCl) ⇌ CC(C)(C)C(Cl)OC(=N)CN + hydrogen chloride (Cl)                                               chlorination of a saturated carbon               -130
CC(C)(C)COC(=N)CN + chlorine (ClCl) ⇌ CC(C)(C)COC(=N)C(N)Cl + hydrogen chloride (Cl)                                               chlorination of a saturated carbon               -130
CC(C)(C)COC(=N)CN + hydrogen ([H][H]) ⇌ CC(C)(C)COC(N)CN                                                                           hydrogenation of the C=N bond                    -55
CC(C)CC(=N)OCc1ccc([N+](=O)[O-])cc1 + chlorine (ClCl) ⇌ CC(C)(Cl)CC(=N)OCc1ccc([N+](=O)[O-])cc1 + hydrogen chloride (Cl)           chlorination of a saturated carbon               -140
CC(C)CC(=N)OCc1ccc([N+](=O)[O-])cc1 + nitric acid (O[N+](=O)[O-]) ⇌ CC(C)CC(=N)OCc1ccc([N+](=O)[O-])c([N+](=O)[O-])c1 + water (O)  nitration of the aromatic ring with nitric acid  -84
CC(C)CC(=N)OCc1ccc([N+](=O)[O-])cc1 + methane (C) ⇌ propane (CCC) + CCC(=N)OCc1ccc([N+](=O)[O-])cc1                                exchange of groups with methane                  19
CC(C)CC(=N)OCc1ccc([N+](=O)[O-])cc1 + chlorine (ClCl) ⇌ CC(C)CC(=N)OCc1ccc([N+](=O)[O-])cc1Cl + hydrogen chloride (Cl)             chlorination of the aromatic ring                -124
CC(C)COC(=N)CC(=O)O + methylamine (CN) ⇌ CNC(=O)CC(=N)OCC(C)C + water (O)                                                          condensation of the acid with methylamine        -30
CC(C)COC(=N)CC(=O)O + hydrogen ([H][H]) ⇌ CC(C)COC(N)CC(=O)O                                                                       hydrogenation of the C=N bond                    -62
CC(C)COC(=N)CC(=O)O + methanol (CO) ⇌ COC(=O)CC(=N)OCC(C)C + water (O)                                                             esterification with methanol                     -21
CC(C)COC(=N)CC(=O)O + methane (C) ⇌ CCC(=N)OCC(C)C + formic acid (O=CO)                                                            exchange of groups with methane                  35